**Tautomeric equilibria, computed (gas phase, 298.15 K, ±0.03 eV)**

tautomer A                   tautomer B                      ΔH (A to B) (eV)  ΔG (A to B) (eV)  B at equilibrium (%)
CSc1cccc(C(C)C)n1            CSC1=CC=CC(=C(C)C)N1            1.107             1.048             <1
O=C(O)c1coc(Cc2ccccc2)n1     O=C(O)C1=COC(=Cc2ccccc2)N1      0.799             0.787             <1
O=C1CC(=O)N(c2ccco2)C(=O)N1  O=c1cc(O)n(-c2ccco2)c(=O)[nH]1  0.365             0.396             <1
O=C1CC(=O)N(c2ccco2)C(=O)N1  O=c1cc(O)n(-c2ccco2)c(O)n1      1.178             1.208             <1
O=C1CC(=O)N(c2ccco2)C(=O)N1  O=C1CC(O)=NC(=O)N1c1ccco1       0.582             0.587             <1
O=C1CC(=O)N(c2ccco2)C(=O)N1  O=C1CC(=O)N(c2ccco2)C(O)=N1     0.761             0.776             <1
COC(=O)CNC(=O)c1cccc(Br)c1   COC(O)=CNC(=O)c1cccc(Br)c1      0.978             1.010             <1
COC(=O)CNC(=O)c1cccc(Br)c1   COC(O)=CN=C(O)c1cccc(Br)c1      1.420             1.456             <1
COC(=O)CNC(=O)c1cccc(Br)c1   COC(=O)CN=C(O)c1cccc(Br)c1      0.529             0.575             <1
CC(C)C1CC(=O)N(C(N)=O)C1     CC(C)C1C=C(O)N(C(N)=O)C1        1.057             1.070             <1
CC(C)C1CC(=O)N(C(N)=O)C1     CC(C)C1CC(=O)N(C(=N)O)C1        0.683             0.705             <1
CC(C)C1CC(=O)N(C(N)=O)C1     CC(C)C1C=C(O)N(C(=N)O)C1        1.774             1.779             <1